Computed bond dissociation enthalpies (isolated molecules, 298.15 K, some bonds left out, from a machine-learned potential, ±0.02 eV):

**CC(=O)OC(CC#N)CS(C)=O**

| bond | radicals formed | bond dissociation enthalpy (eV) |
| --- | --- | --- |
| C-C | [CH2]C(CS(C)=O)OC(C)=O + [C]#N | 5.286 |
| C-O | C[C]=O + CS(=O)CC([O])CC#N | 4.387 |
| C-H | [CH2]S(=O)CC(CC#N)OC(C)=O + [H] | 4.379 |
| C-H | CC(=O)OC([CH]S(C)=O)CC#N + [H] | 4.295 |
| C-H | [CH2]C(=O)OC(CC#N)CS(C)=O + [H] | 4.273 |
| C-H | CC(=O)O[C](CC#N)CS(C)=O + [H] | 4.245 |
| C-C | [CH3] + CS(=O)CC(CC#N)O[C]=O | 4.172 |
| C-H | CC(=O)OC([CH]C#N)CS(C)=O + [H] | 4.125 |
| C-C | CC(=O)O[CH]CC#N + [CH2]S(C)=O | 3.943 |
| C-O | CC([O])=O + CS(=O)C[CH]CC#N | 3.801 |
| C-C | CC(=O)O[CH]CS(C)=O + [CH2]C#N | 3.512 |
| C-S | [CH2]C(CC#N)OC(C)=O + C[S]=O | 2.400 |
| C-S | CC(=O)OC(CC#N)C[S]=O + [CH3] | 2.386 |

**c1cc2c(s1)CC1CCOC1CO2**

| bond | radicals formed | bond dissociation enthalpy (eV) |
| --- | --- | --- |
| C-H | [c]1cc2c(s1)CC1CCOC1CO2 + [H] | 5.090 |
| C-H | [c]1csc2c1OCC1OCCC1C2 + [H] | 5.047 |
| C-H | [CH]1COC2COc3ccsc3CC12 + [H] | 4.254 |
| C-H | c1cc2c(s1)C[C]1CCOC1CO2 + [H] | 4.191 |
| C-H | [CH]1Oc2ccsc2CC2CCOC12 + [H] | 4.188 |
| C-H | [CH]1CC2Cc3sccc3OCC2O1 + [H] | 4.071 |
| C-H | c1cc2c(s1)CC1CCO[C]1CO2 + [H] | 3.955 |
| C-H | [CH]1c2sccc2OCC2OCCC12 + [H] | 3.687 |

**CC(=O)N=C[Si](C)(C)C**

| bond | radicals formed | bond dissociation enthalpy (eV) |
| --- | --- | --- |
| C-H | [CH2][Si](C)(C)C=NC(C)=O + [H] | 4.386 |
| C-H | [CH2]C(=O)N=C[Si](C)(C)C + [H] | 4.198 |
| C-Si | CC(=O)N=C[Si](C)C + [CH3] | 3.921 |
| C-H | CC(=O)N=[C][Si](C)(C)C + [H] | 3.859 |
| C-Si | [CH]=NC(C)=O + C[Si](C)C | 3.799 |
| C-N | C[C]=O + C[Si](C)(C)C=[N] | 2.980 |
| C-C | [CH3] + C[Si](C)(C)C=N[C]=O | 2.911 |

**CC(=O)NC1CC(C(C)=O)C(=O)O1**

| bond | radicals formed | bond dissociation enthalpy (eV) |
| --- | --- | --- |
| N-H | CC(=O)[N]C1CC(C(C)=O)C(=O)O1 + [H] | 4.780 |
| C-H | CC(=O)NC1[CH]C(C(C)=O)C(=O)O1 + [H] | 4.379 |
| C-H | [CH2]C(=O)NC1CC(C(C)=O)C(=O)O1 + [H] | 4.355 |
| C-N | CC([NH])=O + CC(=O)C1C[CH]OC1=O | 4.344 |
| C-N | C[C]=O + CC(=O)C1CC([NH])OC1=O | 4.295 |
| C-H | CC(=O)N[C]1CC(C(C)=O)C(=O)O1 + [H] | 4.291 |
| C-H | [CH2]C(=O)C1CC(NC(C)=O)OC1=O + [H] | 4.192 |
| C-H | CC(=O)NC1C[C](C(C)=O)C(=O)O1 + [H] | 3.980 |
| C-C | CC(=O)NC1CC([C]=O)C(=O)O1 + [CH3] | 3.917 |
| C-C | [CH3] + CC(=O)C1CC(N[C]=O)OC1=O | 3.886 |
| C-C | CC(=O)NC1C[CH]C(=O)O1 + C[C]=O | 3.523 |

**C#Cc1nnc(COC(=O)NC2CCCSC2)n1C#N**

| bond | radicals formed | bond dissociation enthalpy (eV) |
| --- | --- | --- |
| C-C | [C]#C + N#Cn1[c]nnc1COC(=O)NC1CCCSC1 | 6.260 |
| C-H | [C]#Cc1nnc(COC(=O)NC2CCCSC2)n1C#N + [H] | 5.785 |
| C-C | C#Cc1nn[c]n1C#N + [CH2]OC(=O)NC1CCCSC1 | 4.806 |
| N-H | C#Cc1nnc(COC(=O)[N]C2CCCSC2)n1C#N + [H] | 4.702 |
| C-N | C#Cc1nnc(CO[C]=O)n1C#N + [NH]C1CCCSC1 | 4.570 |
| C-O | C#Cc1nnc(C[O])n1C#N + O=[C]NC1CCCSC1 | 4.353 |
| C-N | C#CC1=NN=C(COC(=O)NC2CCCSC2)[N]1 + [C]#N | 4.308 |
| C-H | C#Cc1nnc(COC(=O)NC2C[CH]CSC2)n1C#N + [H] | 4.259 |
| C-N | C#Cc1nnc(COC([NH])=O)n1C#N + [CH]1CCCSC1 | 4.255 |
| C-H | C#Cc1nnc(COC(=O)N[C]2CCCSC2)n1C#N + [H] | 4.169 |
| C-H | C#Cc1nnc(COC(=O)NC2[CH]SCCC2)n1C#N + [H] | 4.129 |
| C-H | C#Cc1nnc(COC(=O)NC2CC[CH]SC2)n1C#N + [H] | 4.108 |
| C-H | C#Cc1nnc([CH]OC(=O)NC2CCCSC2)n1C#N + [H] | 3.835 |
| C-O | C#Cc1nnc([CH2])n1C#N + [O]C(=O)NC1CCCSC1 | 3.241 |

**CC(=O)OC(F)Cc1ccccc1**

| bond | radicals formed | bond dissociation enthalpy (eV) |
| --- | --- | --- |
| C-F | CC(=O)O[CH]Cc1ccccc1 + [F] | 5.103 |
| C-H | CC(=O)OC(F)Cc1[c]cccc1 + [H] | 4.901 |
| C-H | CC(=O)OC(F)Cc1cc[c]cc1 + [H] | 4.899 |
| C-H | CC(=O)OC(F)Cc1c[c]ccc1 + [H] | 4.884 |
| C-C | [CH2]C(F)OC(C)=O + [c]1ccccc1 | 4.569 |
| C-H | CC(=O)O[C](F)Cc1ccccc1 + [H] | 4.417 |
| C-H | [CH2]C(=O)OC(F)Cc1ccccc1 + [H] | 4.280 |
| C-O | C[C]=O + [O]C(F)Cc1ccccc1 | 4.167 |
| C-O | CC([O])=O + F[CH]Cc1ccccc1 | 4.137 |
| C-C | [CH3] + O=[C]OC(F)Cc1ccccc1 | 4.095 |
| C-H | CC(=O)OC(F)[CH]c1ccccc1 + [H] | 3.946 |
| C-C | CC(=O)O[CH]F + [CH2]c1ccccc1 | 3.621 |

**C=CCC(=O)CC=C**

| bond | radicals formed | bond dissociation enthalpy (eV) |
| --- | --- | --- |
| C-H | [CH]=CCC(=O)CC=C + [H] | 4.813 |
| C-H | C=[C]CC(=O)CC=C + [H] | 4.677 |
| C-C | [CH]=C + [CH2]C(=O)CC=C | 4.082 |
| C-H | C=C[CH]C(=O)CC=C + [H] | 3.485 |
| C-C | [CH2]C=C + C=CC[C]=O | 2.968 |

**C#Cc1ccc2cc[nH]c2c1**

| bond | radicals formed | bond dissociation enthalpy (eV) |
| --- | --- | --- |
| C-C | [C]#C + [c]1ccc2cc[nH]c2c1 | 6.090 |
| C-H | [C]#Cc1ccc2cc[nH]c2c1 + [H] | 5.545 |
| C-H | C#Cc1ccc2[c]c[nH]c2c1 + [H] | 5.205 |
| C-H | C#Cc1ccc2c[c][nH]c2c1 + [H] | 5.171 |
| C-H | C#Cc1[c]c2[nH]ccc2cc1 + [H] | 4.976 |
| C-H | C#Cc1[c]cc2cc[nH]c2c1 + [H] | 4.954 |
| C-H | C#Cc1c[c]c2cc[nH]c2c1 + [H] | 4.911 |
| N-H | C#Cc1ccc2c(c1)[N]C=C2 + [H] | 3.998 |